Bond dissociation enthalpies of CCN1CCC(NC(C)=O)C1 (computed, isolated molecules, 298.15 K, ±0.5 kcal/mol)

{"bond": "C-C", "radicals_formed": "methyl radical, [CH3] + [CH2]N1CCC(NC(C)=O)C1", "bond_dissociation_enthalpy_kcal_per_mol": 82.3}
{"bond": "C-N", "radicals_formed": "ethyl radical, [CH2]C + CC(=O)NC1CC[N]C1", "bond_dissociation_enthalpy_kcal_per_mol": 78.9}
{"bond": "C-N", "radicals_formed": "CCN1C[CH]CC1 + CC([NH])=O", "bond_dissociation_enthalpy_kcal_per_mol": 95.2}
{"bond": "C-N", "radicals_formed": "CCN1CCC([NH])C1 + acetyl radical, C[C]=O", "bond_dissociation_enthalpy_kcal_per_mol": 96.7}
{"bond": "C-C", "radicals_formed": "CCN1CCC(N[C]=O)C1 + methyl radical, [CH3]", "bond_dissociation_enthalpy_kcal_per_mol": 88.1}
{"bond": "C-H", "radicals_formed": "[CH2]CN1CCC(NC(C)=O)C1 + hydrogen atom, [H]", "bond_dissociation_enthalpy_kcal_per_mol": 101.6}
{"bond": "C-H", "radicals_formed": "C[CH]N1CCC(NC(C)=O)C1 + hydrogen atom, [H]", "bond_dissociation_enthalpy_kcal_per_mol": 92.4}
{"bond": "C-H", "radicals_formed": "CCN1[CH]CC(NC(C)=O)C1 + hydrogen atom, [H]", "bond_dissociation_enthalpy_kcal_per_mol": 91.4}
{"bond": "C-H", "radicals_formed": "CCN1C[CH]C(NC(C)=O)C1 + hydrogen atom, [H]", "bond_dissociation_enthalpy_kcal_per_mol": 98.6}
{"bond": "C-H", "radicals_formed": "CCN1CC[C](NC(C)=O)C1 + hydrogen atom, [H]", "bond_dissociation_enthalpy_kcal_per_mol": 95.9}
{"bond": "N-H", "radicals_formed": "CCN1CCC([N]C(C)=O)C1 + hydrogen atom, [H]", "bond_dissociation_enthalpy_kcal_per_mol": 107.9}
{"bond": "C-H", "radicals_formed": "[CH2]C(=O)NC1CCN(CC)C1 + hydrogen atom, [H]", "bond_dissociation_enthalpy_kcal_per_mol": 98.3}
{"bond": "C-H", "radicals_formed": "CCN1[CH]C(NC(C)=O)CC1 + hydrogen atom, [H]", "bond_dissociation_enthalpy_kcal_per_mol": 90.3}